Distorted molecules, calculated positions (pm), relaxed positions (pm), forces (nN, ±0.014) and work on the way back, half of force times distance (zJ). Atoms in the order of the SMILES, hydrogens last

F[C@@H](COC(F)(F)F)Cc1ccccc1

{"atoms": ["F", "C", "C", "O", "C", "F", "F", "F", "C", "C", "C", "C", "C", "C", "C", "H", "H", "H", "H", "H", "H", "H", "H", "H", "H"],
 "positions": [[-249.6, 71.7, -182.4], [-140.6, 59.2, -94.2], [-186.7, -43.2, 6.6], [-159.3, -162.8, -94.1], [-190.8, -292.1, -9.5], [-131.5, -361.3, -94.6], [-101.5, -322.0, 89.9], [-308.7, -305.4, -2.5], [-16.7, 87.4, -158.5], [98.6, 88.7, -37.2], [143.9, -23.4, -10.6], [249.4, -23.9, 103.8], [273.7, 94.0, 150.3], [201.0, 203.8, 153.1], [128.1, 200.0, 35.0], [-184.3, 161.7, -9.0], [-110.6, -47.7, 81.7], [-295.7, -68.5, 38.0], [-36.7, -4.9, -204.2], [-34.4, 175.3, -196.6], [137.7, -110.9, -65.4], [320.7, -115.0, 117.5], [352.7, 97.5, 252.7], [221.0, 295.1, 195.1], [49.6, 290.7, 18.3]],
 "relaxed_positions": [[-260.0, 81.6, -182.2], [-164.6, 75.9, -81.6], [-187.4, -48.8, -0.2], [-151.1, -161.8, -80.8], [-173.1, -280.8, -23.9], [-132.4, -374.9, -107.0], [-106.9, -295.2, 91.6], [-302.3, -301.7, 3.5], [-26.8, 85.5, -144.9], [81.5, 87.6, -40.6], [154.1, -27.5, -10.5], [250.9, -26.2, 89.4], [276.0, 90.4, 160.9], [204.0, 205.9, 131.6], [107.6, 204.3, 31.5], [-181.9, 161.3, -15.7], [-125.2, -46.3, 89.2], [-292.6, -55.7, 27.4], [-13.9, 0.9, -212.3], [-24.5, 176.7, -204.6], [134.6, -118.5, -65.7], [306.5, -116.2, 111.3], [351.1, 91.5, 238.5], [223.5, 297.1, 186.3], [52.7, 294.7, 8.3]],
 "forces": [[1.291, -0.658, -1.51], [-13.824, 9.807, 11.415], [1.842, -5.132, -6.096], [-2.504, -0.71, 9.795], [16.128, 7.899, -6.594], [0.545, -9.314, -8.22], [-3.928, 3.167, 4.393], [-10.552, -2.128, 3.835], [4.298, -5.778, 8.838], [-9.004, 7.573, -9.106], [11.517, -10.759, 8.881], [-2.168, -8.317, -8.282], [10.544, -0.286, 15.238], [-3.801, 1.55, -8.46], [-7.475, 9.134, 2.012], [2.783, -2.78, -3.118], [0.001, -0.426, 1.391], [2.973, 2.987, -0.899], [3.831, -2.144, -4.558], [-0.291, 6.866, -4.896], [-1.173, -2.451, -1.464], [-2.692, 2.92, -0.151], [-2.417, -0.722, -4.902], [0.671, 2.615, 2.432], [3.406, -2.907, 0.027]],
 "work": [[-10.0], [320.0], [34.0], [55.0], [235.0], [114.0], [57.0], [-26.0], [44.0], [88.0], [81.0], [68.0], [93.0], [87.0], [93.0], [14.0], [5.0], [28.0], [56.0], [23.0], [11.0], [18.0], [39.0], [-7.0], [-1.0]]}

Sum of the work: 1519 zJ. Energy above the relaxed shape: 1656 zJ

N#Cc1ccc(C=O)o1

{"atoms": ["N", "C", "C", "C", "C", "C", "C", "O", "O", "H", "H", "H"],
 "positions": [[-182.1, 129.2, -302.5], [-121.2, 102.1, -206.3], [-69.6, 72.3, -91.3], [-59.8, 132.2, 34.6], [14.7, 44.9, 104.3], [35.4, -73.9, 38.6], [122.0, -190.3, 61.3], [172.9, -214.4, 168.9], [-6.7, -59.6, -86.5], [-103.8, 228.2, 49.3], [41.5, 57.3, 228.0], [142.9, -263.7, -5.2]],
 "relaxed_positions": [[-176.7, 140.2, -309.8], [-126.5, 106.1, -211.1], [-66.2, 67.2, -88.7], [-62.8, 128.0, 33.4], [12.5, 42.0, 117.3], [49.2, -64.2, 39.9], [126.9, -184.9, 67.6], [174.4, -207.7, 176.5], [1.4, -50.2, -86.8], [-108.7, 221.9, 58.3], [37.4, 55.1, 221.1], [139.1, -253.4, -17.6]],
 "forces": [[1.064, -0.18, 0.809], [-5.58, 2.743, -9.23], [5.29, -5.59, 8.452], [-1.462, 0.236, -6.246], [3.042, -2.344, 12.924], [1.72, 1.155, -0.95], [-0.551, 1.951, 5.329], [0.089, 1.129, 1.428], [-2.702, 3.635, -1.742], [0.224, 0.538, 1.035], [-1.037, -0.629, -6.326], [-0.097, -2.643, -5.481]],
 "work": [[-1.0], [42.0], [34.0], [5.0], [84.0], [17.0], [21.0], [9.0], [6.0], [2.0], [25.0], [21.0]]}

Sum of the work: 266 zJ. Energy above the relaxed shape: 277 zJ

C=C[C@@H](OC(=O)CC)C(C)=O

{"atoms": ["C", "C", "C", "O", "C", "O", "C", "C", "C", "C", "O", "H", "H", "H", "H", "H", "H", "H", "H", "H", "H", "H", "H"],
 "positions": [[1.6, -168.0, 308.7], [-79.0, -68.3, 209.3], [10.5, -30.3, 109.4], [-66.0, -71.0, -24.7], [-8.3, -17.5, -127.5], [93.1, 36.5, -141.9], [-85.4, -62.8, -235.5], [-8.8, -27.1, -365.7], [-8.4, 120.0, 109.7], [103.7, 200.2, 196.3], [-91.2, 189.0, 61.6], [-54.3, -186.0, 410.2], [109.5, -166.4, 321.3], [-170.8, -72.4, 208.8], [110.1, -63.1, 106.1], [-87.8, -173.2, -245.7], [-180.2, -25.0, -243.6], [-84.3, -66.5, -461.1], [-0.3, 77.7, -383.1], [81.7, -55.4, -378.8], [118.0, 134.8, 276.7], [83.4, 285.8, 208.9], [198.0, 184.3, 138.5]],
 "relaxed_positions": [[-3.3, -150.4, 315.7], [-66.0, -88.0, 216.3], [5.4, -25.6, 100.9], [-58.2, -71.1, -18.3], [-0.6, -25.9, -131.7], [100.3, 39.9, -131.6], [-78.7, -68.2, -252.7], [-13.4, -23.8, -382.2], [-5.7, 127.2, 111.5], [103.0, 194.5, 190.0], [-98.3, 185.8, 61.1], [-57.8, -190.9, 399.7], [104.1, -162.7, 315.3], [-173.7, -76.0, 216.4], [110.7, -53.9, 100.0], [-90.4, -176.6, -248.2], [-178.8, -26.5, -241.7], [-73.0, -55.8, -467.5], [-3.7, 84.5, -385.4], [86.4, -65.9, -391.8], [121.2, 141.4, 283.5], [76.1, 297.7, 209.8], [194.6, 190.7, 131.0]],
 "forces": [[-8.294, 6.898, 0.094], [20.881, -11.247, 10.311], [-5.69, 3.452, -7.56], [2.598, 0.54, 7.869], [-3.737, -4.003, -0.397], [6.763, 4.364, 1.954], [2.845, -3.385, -9.373], [-14.093, 1.951, -3.821], [7.089, 5.083, 3.341], [4.17, -22.07, -7.391], [-3.616, -0.423, -2.215], [1.597, -0.263, -3.461], [-0.116, -0.054, -1.169], [-14.657, 0.296, -0.338], [1.659, -0.689, 0.256], [-0.569, 0.855, 1.544], [-3.837, 1.343, 0.296], [3.832, 1.475, 3.946], [-0.694, 1.641, 0.212], [9.254, -4.658, -0.687], [0.372, -0.314, 3.161], [-4.748, 18.417, 3.147], [-1.01, 0.791, 0.28]],
 "work": [[81.0], [283.0], [55.0], [35.0], [3.0], [42.0], [99.0], [67.0], [31.0], [85.0], [14.0], [16.0], [4.0], [19.0], [-3.0], [-3.0], [-3.0], [17.0], [7.0], [51.0], [10.0], [128.0], [3.0]]}

Sum of the work: 1041 zJ. Energy above the relaxed shape: 1072 zJ

CN(CCO)C(=O)CC1CC1

{"atoms": ["C", "N", "C", "C", "O", "C", "O", "C", "C", "C", "C", "H", "H", "H", "H", "H", "H", "H", "H", "H", "H", "H", "H", "H", "H", "H"],
 "positions": [[140.8, -130.5, -38.8], [57.5, -66.5, 72.0], [44.3, -164.9, 177.3], [102.3, -122.8, 299.1], [76.4, -4.0, 359.7], [-27.7, 53.7, 50.9], [-99.4, 101.5, 134.0], [9.9, 123.8, -71.2], [-75.1, 72.8, -181.5], [-133.0, 161.3, -282.1], [-221.5, 54.3, -202.1], [239.0, -116.1, 30.8], [115.7, -203.5, -87.5], [176.9, -33.0, -113.8], [-62.6, -145.6, 196.3], [59.2, -260.2, 152.9], [96.3, -199.4, 378.9], [224.0, -124.9, 275.9], [11.0, 38.5, 310.2], [107.1, 165.0, -94.2], [-37.7, 243.6, -62.7], [-25.3, -28.6, -218.9], [-126.6, 270.7, -283.6], [-146.6, 120.3, -385.3], [-280.0, -5.9, -233.7], [-268.1, 143.7, -119.2]],
 "relaxed_positions": [[157.1, -109.7, -35.7], [59.2, -63.4, 60.4], [32.4, -152.6, 172.7], [112.2, -119.1, 297.3], [70.3, 0.2, 359.6], [-9.9, 52.8, 51.9], [-84.9, 88.6, 142.8], [2.2, 136.2, -73.9], [-69.4, 72.2, -190.4], [-136.9, 160.3, -291.5], [-219.3, 80.0, -194.5], [249.1, -136.9, 16.0], [120.4, -197.4, -89.4], [180.7, -32.1, -107.7], [-74.2, -148.3, 195.5], [56.8, -253.8, 140.2], [101.3, -201.6, 368.3], [218.4, -111.8, 271.3], [6.1, 43.4, 301.4], [106.7, 156.2, -98.5], [-44.6, 231.4, -50.2], [-25.5, -19.0, -228.5], [-130.9, 267.0, -276.0], [-135.7, 129.1, -394.8], [-273.8, -4.8, -232.7], [-267.6, 132.8, -113.6]],
 "forces": [[10.714, 23.714, 10.209], [-1.072, 0.657, -5.249], [-9.076, 8.774, 0.386], [11.438, -3.022, 4.492], [0.51, 0.581, 1.243], [6.098, -4.149, 2.139], [-1.423, -0.75, 1.766], [-6.01, 9.028, -0.79], [4.31, -7.827, -4.758], [-1.81, -3.548, -5.336], [9.555, 24.362, 14.493], [-2.341, -3.435, -3.641], [-4.625, -13.033, -7.3], [-2.201, -4.931, 2.606], [-0.844, -1.956, 0.36], [1.375, -5.735, -1.954], [-0.463, -0.177, -0.986], [-3.691, 0.221, 0.929], [-2.77, 2.358, -1.772], [1.011, -2.133, -0.279], [1.261, -4.901, 0.901], [-1.037, 3.558, 0.112], [-1.073, -0.882, 1.349], [2.003, 1.095, 0.967], [-10.425, -12.508, -6.794], [0.587, -5.359, -3.091]],
 "work": [[350.0], [31.0], [107.0], [47.0], [0.0], [57.0], [2.0], [80.0], [36.0], [30.0], [379.0], [51.0], [-44.0], [2.0], [7.0], [-8.0], [4.0], [10.0], [20.0], [10.0], [31.0], [17.0], [9.0], [11.0], [-43.0], [21.0]]}

Sum of the work: 1217 zJ. Energy above the relaxed shape: 1253 zJ

CC(C)C=C=CCC=O

{"atoms": ["C", "C", "C", "C", "C", "C", "C", "C", "O", "H", "H", "H", "H", "H", "H", "H", "H", "H", "H", "H", "H"],
 "positions": [[188.5, -132.6, 161.2], [144.0, -95.9, 25.5], [42.0, -180.3, -37.1], [145.7, 47.1, -4.6], [41.1, 105.6, -56.9], [-63.9, 164.6, -108.3], [-185.2, 204.5, -28.0], [-298.2, 108.0, -54.3], [-405.5, 139.3, -99.2], [102.4, -104.3, 221.9], [207.0, -239.0, 175.6], [275.2, -77.7, 198.1], [250.0, -131.8, -43.2], [-47.7, -153.9, 19.1], [22.8, -159.9, -142.4], [58.9, -287.3, -25.3], [227.7, 109.5, 29.8], [-67.4, 182.7, -215.2], [-218.7, 305.0, -53.1], [-161.0, 199.9, 78.3], [-275.3, 2.4, -30.6]],
 "relaxed_positions": [[188.5, -132.6, 161.2], [161.6, -101.9, 14.1], [42.0, -180.3, -37.1], [145.7, 47.1, -4.6], [41.1, 105.6, -56.9], [-63.9, 164.6, -108.3], [-185.2, 204.5, -28.0], [-298.2, 108.0, -54.3], [-405.5, 139.3, -99.2], [102.4, -104.3, 221.9], [207.0, -239.0, 175.6], [275.2, -77.7, 198.1], [250.0, -131.8, -43.2], [-47.7, -153.9, 19.1], [22.8, -159.9, -142.4], [58.9, -287.3, -25.3], [227.7, 109.5, 29.8], [-67.4, 182.7, -215.2], [-218.7, 305.0, -53.1], [-161.0, 199.9, 78.3], [-275.3, 2.4, -30.6]],
 "forces": [[-1.527, 0.142, 2.45], [10.853, -3.088, -6.412], [-3.052, -0.196, 0.648], [-1.755, 1.593, 0.817], [-0.29, 0.729, -0.2], [0.065, -0.051, -0.168], [0.119, 0.208, 0.004], [0.046, -0.05, -0.009], [-0.014, 0.019, -0.006], [0.141, -0.261, 1.323], [-0.129, 0.119, -0.367], [-0.117, 0.154, -0.39], [-3.668, 1.373, 2.331], [-1.166, -0.669, -0.382], [0.279, 0.285, 0.173], [0.302, 0.238, 0.217], [0.061, -0.376, -0.005], [-0.118, -0.152, -0.055], [-0.021, -0.016, 0.011], [-0.003, -0.006, 0.017], [-0.003, 0.004, 0.005]],
 "work": [[0.0], [141.0], [0.0], [0.0], [0.0], [0.0], [0.0], [0.0], [0.0], [0.0], [0.0], [0.0], [0.0], [0.0], [0.0], [0.0], [0.0], [0.0], [0.0], [0.0], [0.0]]}

Sum of the work: 141 zJ. Energy above the relaxed shape: 163 zJ

C#CN(SC)C(=O)O

{"atoms": ["C", "C", "N", "S", "C", "C", "O", "O", "H", "H", "H", "H", "H"],
 "positions": [[-96.8, 253.7, -9.2], [-40.7, 147.0, -29.8], [25.0, 30.9, -58.2], [172.1, 4.2, 23.3], [113.6, -88.1, 166.5], [-34.9, -70.7, -132.3], [13.7, -177.9, -144.8], [-147.7, -27.8, -186.5], [-138.4, 347.2, 10.7], [204.6, -109.9, 226.2], [47.7, -26.5, 223.1], [67.1, -178.2, 135.0], [-182.1, -103.2, -236.4]],
 "relaxed_positions": [[-93.8, 254.4, -8.2], [-40.6, 149.1, -31.7], [23.1, 31.7, -54.5], [172.2, 2.2, 23.2], [114.9, -87.8, 167.4], [-34.8, -69.6, -130.3], [10.9, -180.1, -141.3], [-148.1, -27.2, -188.1], [-141.0, 347.4, 10.7], [204.1, -108.9, 226.3], [46.7, -26.8, 226.1], [68.5, -181.3, 137.2], [-182.0, -103.0, -237.1]],
 "forces": [[2.069, -3.702, -0.564], [-1.248, 2.275, -0.023], [-0.408, 1.111, 0.835], [0.165, -0.39, -0.111], [2.188, 0.637, 0.061], [0.828, 1.891, 0.705], [0.518, -2.35, -0.389], [-1.197, -0.285, -0.708], [-0.63, 1.052, 0.227], [-0.915, 0.131, -0.559], [-0.809, 0.603, 0.794], [-0.52, -1.241, -0.343], [-0.043, 0.271, 0.073]],
 "work": [[2.0], [2.0], [2.0], [0.0], [2.0], [2.0], [1.0], [1.0], [1.0], [0.0], [2.0], [1.0], [0.0]]}

Sum of the work: 16 zJ. Energy above the relaxed shape: 16 zJ